Conformers, calculated (isolated molecules, atoms numbered as in the SMILES, hydrogens last, ±0.1 kcal/mol)

**C=C(CF)CO/C=C\C(C)C**

conformer	shape	relative energy (kcal/mol)
1	C1-C2-C3-F4 -2°; C1-C2-C5-O6 -129°; C2-C5-O6-C7 68°; C5-O6-C7-C8 -151°; C7-C8-C9-C10 -114°	0.00
2	C1-C2-C3-F4 -2°; C1-C2-C5-O6 -129°; C2-C5-O6-C7 67°; C5-O6-C7-C8 -159°; C7-C8-C9-C10 124°	0.00
3	C1-C2-C3-F4 -122°; C1-C2-C5-O6 3°; C2-C5-O6-C7 79°; C5-O6-C7-C8 -174°; C7-C8-C9-C10 -116°	0.32
4	C1-C2-C3-F4 123°; C1-C2-C5-O6 122°; C2-C5-O6-C7 169°; C5-O6-C7-C8 163°; C7-C8-C9-C10 120°	0.62
5	C1-C2-C3-F4 121°; C1-C2-C5-O6 123°; C2-C5-O6-C7 176°; C5-O6-C7-C8 -168°; C7-C8-C9-C10 117°	0.76

**CC(=O)n1nnnc1Sc1ccc2nc3ncsc3cc2c1**

conformer	shape	relative energy (kcal/mol)
1	C1-C2-N4-N5 0°; N7-C8-S9-C10 0°; C8-S9-C10-C11 -70°	0.00
2	C1-C2-N4-N5 -1°; N7-C8-S9-C10 1°; C8-S9-C10-C11 80°	0.08
3	C1-C2-N4-N5 7°; N7-C8-S9-C10 -121°; C8-S9-C10-C11 57°	2.79